## Computed bond dissociation enthalpies of CC(=O)Oc1cccc(C(=O)NCCl)c1 (isolated molecules, 298.15 K, from a machine-learned potential, ±0.6 kcal/mol)

bond	radicals formed	bond dissociation enthalpy (kcal/mol)
C-C	methyl radical ([CH3]) + O=[C]Oc1cccc(C(=O)NCCl)c1	95.7
C-O	acetyl radical (C[C]=O) + [O]c1cccc(C(=O)NCCl)c1	77.5
C-O	CC([O])=O + O=C(NCCl)c1c[c]ccc1	100.7
C-C	CC(=O)Oc1c[c]ccc1 + O=[C]NCCl	102.8
C-N	CC(=O)Oc1cccc([C]=O)c1 + [NH]CCl	96.2
C-N	CC(=O)Oc1cccc(C([NH])=O)c1 + [CH2]Cl	93.7
C-Cl	[CH2]NC(=O)c1cccc(OC(C)=O)c1 + chlorine atom ([Cl])	77.5
C-H	[CH2]C(=O)Oc1cccc(C(=O)NCCl)c1 + hydrogen atom ([H])	98.5
C-H	CC(=O)Oc1[c]ccc(C(=O)NCCl)c1 + hydrogen atom ([H])	114.4
C-H	CC(=O)Oc1c[c]cc(C(=O)NCCl)c1 + hydrogen atom ([H])	113.3
C-H	CC(=O)Oc1cc[c]c(C(=O)NCCl)c1 + hydrogen atom ([H])	111.9
N-H	CC(=O)Oc1cccc(C(=O)[N]CCl)c1 + hydrogen atom ([H])	109.2
C-H	CC(=O)Oc1cccc(C(=O)N[CH]Cl)c1 + hydrogen atom ([H])	95.1
C-H	CC(=O)Oc1[c]c(C(=O)NCCl)ccc1 + hydrogen atom ([H])	110.5